Tautomers, calculated (gas phase, 298.15 K, machine-learned potential, ±0.4 kcal/mol)

tautomer A: tautomer B, ΔH (A to B) (kcal/mol), ΔG (A to B) (kcal/mol)
O=C(O)C(Cc1ccccc1)NC(F)F: OC(O)=C(Cc1ccccc1)NC(F)F, 21.8, 21.4
CC(CS(C)(=O)=O)OC(=O)CCN: CC(CS(C)(=O)=O)OC(O)=CCN, 22.3, 22.7
COCC(=O)OCN: COC=C(O)OCN, 23.8, 23.9
O=CC1CC(C2CC2)CO1: OC=C1CC(C2CC2)CO1, 3.9, 4.3
C#CC(N)C(=O)OCCl: C#CC(=N)C(O)OCCl, 12.7, 13.3
C#CC(N)C(=O)OCCl: C#CC(N)=C(O)OCCl, 13.7, 14.3